**Enthalpies of homolysis of O=C(NCS)OCS (calculated, gas phase, 298.15 K, machine-learned potential, ±0.5 kcal/mol)**

| bond | radicals formed | enthalpy of homolysis (kcal/mol) |
| --- | --- | --- |
| N-H | O=C([N]CS)OCS + hydrogen atom, [H] | 108.6 |
| C-N | O=[C]OCS + [NH]CS | 102.7 |
| C-O | O=[C]NCS + [O]CS | 100.1 |
| C-H | O=C(NCS)O[CH]S + hydrogen atom, [H] | 97.1 |
| C-H | O=C(N[CH]S)OCS + hydrogen atom, [H] | 92.5 |
| C-N | [NH]C(=O)OCS + [CH2]S | 91.4 |
| S-H | O=C(NC[S])OCS + hydrogen atom, [H] | 88.4 |
| S-H | O=C(NCS)OC[S] + hydrogen atom, [H] | 87.9 |
| C-O | [O]C(=O)NCS + [CH2]S | 84.7 |
| C-S | [CH2]OC(=O)NCS + sulfanyl radical, [SH] | 74.8 |
| C-S | [CH2]NC(=O)OCS + sulfanyl radical, [SH] | 69.3 |